**Acidities, calculated (gas phase, 298.15 K, from a machine-learned potential, ±0.02 eV)**

**COc1ccc(C(CS)CC=O)cc1**

ion formed,atom,deprotonation enthalpy (eV)
COc1ccc(C(C[S-])CC=O)cc1,S,14.930
COc1ccc(C([CH-]C=O)CS)cc1,C,15.337

**NCC(CS)c1cccs1**

ion formed,atom,deprotonation enthalpy (eV)
NCC(C[S-])c1cccs1,S,15.045

**NCc1cc(CO)ccn1**

ion formed,atom,deprotonation enthalpy (eV)
NCc1cc(C[O-])ccn1,O,15.688
[NH-]Cc1cc(CO)ccn1,N,16.726

**CN(C)C1CC(C(C)(C)C)C(=O)O1**

ion formed,atom,deprotonation enthalpy (eV)
CN(C)C1C[C-](C(C)(C)C)C(=O)O1,C,15.816

**NC(=O)CCCc1ccco1**

ion formed,atom,deprotonation enthalpy (eV)
[NH-]C(=O)CCCc1ccco1,N,15.513
NC(=O)[CH-]CCc1ccco1,C,16.116

**ON=C(S)Cc1ccco1**

ion formed,atom,deprotonation enthalpy (eV)
ON=C([S-])Cc1ccco1,S,14.108

**O=S(=O)(Nc1ccccc1)c1ccc2ncccc2c1**

ion formed,atom,deprotonation enthalpy (eV)
O=S(=O)([N-]c1ccccc1)c1ccc2ncccc2c1,N,14.332

**CC(CCCl)OC(=O)CB(O)O**

ion formed,atom,deprotonation enthalpy (eV)
CC(CCCl)OC(=O)[CH-]B(O)O,C,14.954
CC(CCCl)OC(=O)CB([O-])O,O,15.115

**CSc1ccc(Cl)[nH]1**

ion formed,atom,deprotonation enthalpy (eV)
CSc1ccc(Cl)[n-]1,N,14.811

**CC(=O)Nc1ccncc1NC(C)=O**

ion formed,atom,deprotonation enthalpy (eV)
CC(=O)[N-]c1ccncc1NC(C)=O,N,14.412
CC(=O)[N-]c1cnccc1NC(C)=O,N,14.419
[CH2-]C(=O)Nc1cnccc1NC(C)=O,C,15.189
[CH2-]C(=O)Nc1ccncc1NC(C)=O,C,15.206